Conformers of O=S(=O)([C@H]1CCCN1)[C@@H]1CCNCN1, calculated (isolated molecules, atoms numbered as in the SMILES, hydrogens last, from a machine-learned potential, ±0.4 kJ/mol)

conformer	shape	relative energy (kJ/mol)
1	O1-S2-C4-C5 -161°; O1-S2-C9-C10 75°; S2 on C9 equatorial	0.00
2	O1-S2-C4-C5 -71°; O1-S2-C9-C10 71°; S2 on C9 axial; hydrogen bond N8-H···N14 2.28 Å	6.12
3	O1-S2-C4-C5 -163°; O1-S2-C9-C10 73°; S2 on C9 axial	7.32
4	O1-S2-C4-C5 56°; O1-S2-C9-C10 -62°; hydrogen bond N12-H···O3 2.23 Å	20.94
5	O1-S2-C4-C5 -31°; O1-S2-C9-C10 -60°; hydrogen bond N12-H···O3 2.23 Å	21.46